## Effects of one substituent, calculated (gas phase, 298.15 K, machine-learned potential, ±0.02 eV)

### Bond dissociation enthalpy

| substituent | molecule | product | bond dissociation enthalpy (eV) |
| --- | --- | --- | --- |
| carbamoyl | NC(=O)COC(=O)NCC=O | NC(=O)COC(=O)[N]CC=O + [H] | 4.702 |
| acetamido | CC(=O)NCOC(=O)NCC=O | CC(=O)NCOC(=O)[N]CC=O + [H] | 4.717 |
| dimethylamino | CN(C)COC(=O)NCC=O | CN(C)COC(=O)[N]CC=O + [H] | 4.727 |
| amino | NCOC(=O)NCC=O | NCOC(=O)[N]CC=O + [H] | 4.750 |
| bromo | O=CCNC(=O)OCBr | O=CC[N]C(=O)OCBr + [H] | 4.754 |
| methoxycarbonyl | COC(=O)COC(=O)NCC=O | COC(=O)COC(=O)[N]CC=O + [H] | 4.767 |
| formyl | O=CCNC(=O)OCC=O | O=CC[N]C(=O)OCC=O + [H] | 4.768 |
| tert-butyl | CC(C)(C)COC(=O)NCC=O | CC(C)(C)COC(=O)[N]CC=O + [H] | 4.777 |
| ethyl | CCCOC(=O)NCC=O | CCCOC(=O)[N]CC=O + [H] | 4.781 |
| isopropyl | CC(C)COC(=O)NCC=O | CC(C)COC(=O)[N]CC=O + [H] | 4.788 |
| methylthio | CSCOC(=O)NCC=O | CSCOC(=O)[N]CC=O + [H] | 4.792 |
| hydroxy | O=CCNC(=O)OCO | O=CC[N]C(=O)OCO + [H] | 4.795 |
| benzyl | O=CCNC(=O)OCCc1ccccc1 | O=CC[N]C(=O)OCCc1ccccc1 + [H] | 4.796 |
| cyclopropyl | O=CCNC(=O)OCC1CC1 | O=CC[N]C(=O)OCC1CC1 + [H] | 4.801 |
| vinyl | C=CCOC(=O)NCC=O | C=CCOC(=O)[N]CC=O + [H] | 4.802 |
| fluoro | O=CCNC(=O)OCF | O=CC[N]C(=O)OCF + [H] | 4.805 |
| mercapto | O=CCNC(=O)OCS | O=CC[N]C(=O)OCS + [H] | 4.813 |
| hydroxymethyl | O=CCNC(=O)OCCO | O=CC[N]C(=O)OCCO + [H] | 4.830 |
| cyano | N#CCOC(=O)NCC=O | N#CCOC(=O)[N]CC=O + [H] | 4.854 |
| trifluoromethyl | O=CCNC(=O)OCC(F)(F)F | O=CC[N]C(=O)OCC(F)(F)F + [H] | 4.856 |

### Deprotonation enthalpy

| substituent | molecule | product | deprotonation enthalpy (eV) |
| --- | --- | --- | --- |
| formyl | CC(C)(C)COC(=O)C(O)C=O | CC(C)(C)COC(=O)[C-](O)C=O | 14.573 |
| acetyl | CC(=O)C(O)C(=O)OCC(C)(C)C | CC(=O)[C-](O)C(=O)OCC(C)(C)C | 14.742 |
| cyano | CC(C)(C)COC(=O)C(O)C#N | CC(C)(C)COC(=O)[C-](O)C#N | 14.763 |
| carbamoyl | CC(C)(C)COC(=O)C(O)C(N)=O | CC(C)(C)COC(=O)[C-](O)C(N)=O | 14.959 |
| methoxycarbonyl | COC(=O)C(O)C(=O)OCC(C)(C)C | COC(=O)[C-](O)C(=O)OCC(C)(C)C | 15.063 |
| ethynyl | C#CC(O)C(=O)OCC(C)(C)C | C#C[C-](O)C(=O)OCC(C)(C)C | 15.218 |
| vinyl | C=CC(O)C(=O)OCC(C)(C)C | C=C[C-](O)C(=O)OCC(C)(C)C | 15.289 |
| trifluoromethyl | CC(C)(C)COC(=O)C(O)C(F)(F)F | CC(C)(C)COC(=O)[C-](O)C(F)(F)F | 15.338 |
| methylthio | CSC(O)C(=O)OCC(C)(C)C | CS[C-](O)C(=O)OCC(C)(C)C | 15.578 |
| mercapto | CC(C)(C)COC(=O)C(O)S | CC(C)(C)COC(=O)[C-](O)S | 15.634 |
| benzyl | CC(C)(C)COC(=O)C(O)Cc1ccccc1 | CC(C)(C)COC(=O)[C-](O)Cc1ccccc1 | 15.849 |
| bromo | CC(C)(C)COC(=O)C(O)Br | CC(C)(C)COC(=O)[C-](O)Br | 15.864 |
| cyclopropyl | CC(C)(C)COC(=O)C(O)C1CC1 | CC(C)(C)COC(=O)[C-](O)C1CC1 | 15.987 |
| ethyl | CCC(O)C(=O)OCC(C)(C)C | CC[C-](O)C(=O)OCC(C)(C)C | 15.999 |
| acetoxy | CC(=O)OC(O)C(=O)OCC(C)(C)C | CC(=O)O[C-](O)C(=O)OCC(C)(C)C | 16.060 |
| tert-butyl | CC(C)(C)COC(=O)C(O)C(C)(C)C | CC(C)(C)COC(=O)[C-](O)C(C)(C)C | 16.067 |
| dimethylamino | CN(C)C(O)C(=O)OCC(C)(C)C | CN(C)[C-](O)C(=O)OCC(C)(C)C | 16.139 |
| amino | CC(C)(C)COC(=O)C(N)O | CC(C)(C)COC(=O)[C-](N)O | 16.142 |
| methoxy | COC(O)C(=O)OCC(C)(C)C | CO[C-](O)C(=O)OCC(C)(C)C | 16.219 |
| fluoro | CC(C)(C)COC(=O)C(O)F | CC(C)(C)COC(=O)[C-](O)F | 16.267 |

### Imine formation with methylamine with CN

| substituent | molecule | product | reaction enthalpy (eV) |
| --- | --- | --- | --- |
| carbamoyl | NC(=O)CCCC=O | CN=CCCCC(N)=O + O | -0.283 |
| dihydroxyboryl | O=CCCCB(O)O | CN=CCCCB(O)O + O | -0.282 |
| trifluoromethoxy | O=CCCCOC(F)(F)F | CN=CCCCOC(F)(F)F + O | -0.226 |
| 4-(trifluoromethyl)phenyl | O=CCCCc1ccc(C(F)(F)F)cc1 | CN=CCCCc1ccc(C(F)(F)F)cc1 + O | -0.214 |
| 4-fluorophenyl | O=CCCCc1ccc(F)cc1 | CN=CCCCc1ccc(F)cc1 + O | -0.210 |
| hydroxymethyl | O=CCCCCO | CN=CCCCCO + O | -0.196 |
| difluoromethyl | O=CCCCC(F)F | CN=CCCCC(F)F + O | -0.192 |
| dimethylphosphino | CP(C)CCCC=O | CN=CCCCP(C)C + O | -0.188 |
| methoxy | COCCCC=O | CN=CCCCOC + O | -0.187 |
| phenoxy | O=CCCCOc1ccccc1 | CN=CCCCOc1ccccc1 + O | -0.187 |
| silyl | O=CCCC[SiH3] | CN=CCCC[SiH3] + O | -0.187 |
| allyl | C=CCCCCC=O | C=CCCCCC=NC + O | -0.187 |
| tert-butyl | CC(C)(C)CCCC=O | CN=CCCCC(C)(C)C + O | -0.187 |
| isopropyl | CC(C)CCCC=O | CN=CCCCC(C)C + O | -0.186 |
| isopropenyl | C=C(C)CCCC=O | C=C(C)CCCC=NC + O | -0.183 |
| oxiranyl | O=CCCCC1CO1 | CN=CCCCC1CO1 + O | -0.182 |
| phenyl | O=CCCCc1ccccc1 | CN=CCCCc1ccccc1 + O | -0.173 |
| methylsulfinyl | CS(=O)CCCC=O | CN=CCCCS(C)=O + O | -0.166 |
| fluoro | O=CCCCF | CN=CCCCF + O | -0.164 |
| methylthio | CSCCCC=O | CN=CCCCSC + O | -0.162 |